Enthalpies of homolysis of O=CC1COC(Cl)C1 (computed, isolated molecules, 298.15 K, ±0.5 kcal/mol):

bond	radicals formed	enthalpy of homolysis (kcal/mol)
C-C	[CH]=O (formyl radical) + ClC1C[CH]CO1	80.6
C-Cl	O=CC1C[CH]OC1 + [Cl] (chlorine atom)	83.5
C-H	O=[C]C1COC(Cl)C1 + [H] (hydrogen atom)	89.7
C-H	O=C[C]1COC(Cl)C1 + [H] (hydrogen atom)	88.1
C-H	O=CC1[CH]OC(Cl)C1 + [H] (hydrogen atom)	95.5
C-H	O=CC1CO[C](Cl)C1 + [H] (hydrogen atom)	96.8
C-H	O=CC1[CH]C(Cl)OC1 + [H] (hydrogen atom)	98.1